Conformers (computed, gas phase, atoms numbered as in the SMILES, hydrogens last, ±0.4 kJ/mol)

**N#CCC[C@H](C#N)N=O**

| conformer | shape | ΔE (kJ/mol) |
| --- | --- | --- |
| 1 | C2-C3-C4-C5 -60°; C3-C4-C5-C6 -61°; C4-C5-N8-O9 -6° | 0.00 |
| 2 | C2-C3-C4-C5 61°; C3-C4-C5-C6 -175°; C4-C5-N8-O9 -108° | 2.46 |
| 3 | C2-C3-C4-C5 -179°; C3-C4-C5-C6 55°; C4-C5-N8-O9 -110° | 3.81 |
| 4 | C2-C3-C4-C5 176°; C3-C4-C5-C6 -176°; C4-C5-N8-O9 -110° | 5.95 |
| 5 | C2-C3-C4-C5 60°; C3-C4-C5-C6 43°; C4-C5-N8-O9 -30° | 8.15 |

**N#CCC[C@H](N=O)B(O)O**

| conformer | shape | ΔE (kJ/mol) |
| --- | --- | --- |
| 1 | C2-C3-C4-C5 -179°; C3-C4-C5-N6 64°; C4-C5-N6-O7 170°; C4-C5-B8-O9 -17°; C5-B8-O9-H16 -176°; hydrogen bond O10-H···O7 2.06 Å | 0.00 |
| 2 | C2-C3-C4-C5 66°; C3-C4-C5-N6 60°; C4-C5-N6-O7 148°; C4-C5-B8-O9 122°; C5-B8-O9-H16 -177° | 15.36 |
| 3 | C2-C3-C4-C5 -63°; C3-C4-C5-N6 -168°; C4-C5-N6-O7 -13°; C4-C5-B8-O9 -130°; C5-B8-O9-H16 177° | 15.66 |
| 4 | C2-C3-C4-C5 -178°; C3-C4-C5-N6 -63°; C4-C5-N6-O7 -41°; C4-C5-B8-O9 -101°; C5-B8-O9-H16 -5°; hydrogen bond O10-H···O7 2.24 Å | 19.96 |
| 5 | C2-C3-C4-C5 180°; C3-C4-C5-N6 -167°; C4-C5-N6-O7 -14°; C4-C5-B8-O9 88°; C5-B8-O9-H16 -178° | 23.63 |

**N#CCC[C@H](N=O)C(=O)O**

| conformer | shape | ΔE (kJ/mol) |
| --- | --- | --- |
| 1 | C2-C3-C4-C5 58°; C3-C4-C5-N6 -174°; C4-C5-N6-O7 2°; C4-C5-C8-O9 14°; C5-C8-O10-H16 -177° | 0.00 |
| 2 | C2-C3-C4-C5 -59°; C3-C4-C5-N6 -73°; C4-C5-N6-O7 -2°; C4-C5-C8-O9 16°; C5-C8-O10-H16 -177° | 2.77 |
| 3 | C2-C3-C4-C5 -62°; C3-C4-C5-N6 -70°; C4-C5-N6-O7 111°; C4-C5-C8-O9 -6°; C5-C8-O10-H16 -179° | 2.99 |
| 4 | C2-C3-C4-C5 176°; C3-C4-C5-N6 -174°; C4-C5-N6-O7 1°; C4-C5-C8-O9 16°; C5-C8-O10-H16 -177° | 5.64 |
| 5 | C2-C3-C4-C5 -177°; C3-C4-C5-N6 -73°; C4-C5-N6-O7 -4°; C4-C5-C8-O9 21°; C5-C8-O10-H16 -177° | 8.25 |

**N#CCC[C@H](N=O)C(F)F**

| conformer | shape | ΔE (kJ/mol) |
| --- | --- | --- |
| 1 | C2-C3-C4-C5 57°; C3-C4-C5-N6 -172°; C4-C5-N6-O7 9°; C4-C5-C8-F9 -71° | 0.00 |
| 2 | C2-C3-C4-C5 -61°; C3-C4-C5-N6 -65°; C4-C5-N6-O7 -139°; C4-C5-C8-F9 -65° | 2.28 |
| 3 | C2-C3-C4-C5 -62°; C3-C4-C5-N6 -74°; C4-C5-N6-O7 91°; C4-C5-C8-F9 -70° | 3.32 |
| 4 | C2-C3-C4-C5 180°; C3-C4-C5-N6 -66°; C4-C5-N6-O7 169°; C4-C5-C8-F9 -65° | 6.51 |
| 5 | C2-C3-C4-C5 175°; C3-C4-C5-N6 -172°; C4-C5-N6-O7 -120°; C4-C5-C8-F9 -79° | 7.23 |

**N#CCC[C@H](N=O)OC(F)(F)F**

| conformer | shape | ΔE (kJ/mol) |
| --- | --- | --- |
| 1 | C2-C3-C4-C5 63°; C3-C4-C5-N6 -172°; C4-C5-N6-O7 -121°; C4-C5-O8-C9 -144°; C5-O8-C9-F10 -51° | 0.00 |
| 2 | C2-C3-C4-C5 178°; C3-C4-C5-N6 68°; C4-C5-N6-O7 -121°; C4-C5-O8-C9 -145°; C5-O8-C9-F10 -173° | 3.96 |
| 3 | C2-C3-C4-C5 -60°; C3-C4-C5-N6 -60°; C4-C5-N6-O7 -123°; C4-C5-O8-C9 -144°; C5-O8-C9-F10 -50° | 4.90 |
| 4 | C2-C3-C4-C5 -179°; C3-C4-C5-N6 -62°; C4-C5-N6-O7 -122°; C4-C5-O8-C9 -144°; C5-O8-C9-F10 -173° | 8.29 |
| 5 | C2-C3-C4-C5 -71°; C3-C4-C5-N6 -168°; C4-C5-N6-O7 -122°; C4-C5-O8-C9 -143°; C5-O8-C9-F10 -174° | 9.70 |

**N#CCC[C@H](N=O)Oc1ccccc1**

| conformer | shape | ΔE (kJ/mol) |
| --- | --- | --- |
| 1 | C2-C3-C4-C5 60°; C3-C4-C5-N6 -176°; C4-C5-N6-O7 -118°; C4-C5-O8-C9 -163°; C5-O8-C9-C10 -8° | 0.00 |
| 2 | C2-C3-C4-C5 61°; C3-C4-C5-N6 177°; C4-C5-N6-O7 80°; C4-C5-O8-C9 -169°; C5-O8-C9-C10 -4° | 2.57 |
| 3 | C2-C3-C4-C5 177°; C3-C4-C5-N6 69°; C4-C5-N6-O7 -117°; C4-C5-O8-C9 -163°; C5-O8-C9-C10 171° | 3.58 |
| 4 | C2-C3-C4-C5 -180°; C3-C4-C5-N6 -174°; C4-C5-N6-O7 -116°; C4-C5-O8-C9 -164°; C5-O8-C9-C10 -9° | 3.63 |
| 5 | C2-C3-C4-C5 -61°; C3-C4-C5-N6 -63°; C4-C5-N6-O7 -121°; C4-C5-O8-C9 -162°; C5-O8-C9-C10 -7° | 5.26 |